## Acidities (computed, gas phase, 298.15 K, ±0.5 kcal/mol)

### CC(=O)CCCCCC(C)=O

ion formed: atom, deprotonation enthalpy (kcal/mol)
CC(=O)[CH-]CCCCC(C)=O: C, 356.3
[CH2-]C(=O)CCCCCC(C)=O: C, 359.4

### COC=NOC(=O)CC(C)C

COC=NOC(=O)[CH-]C(C)C: C, 367.0